## Deprotonation enthalpies (computed, isolated molecules, 298.15 K, ±0.5 kcal/mol)

### C=CC(N)C(=O)OCC#N

ion formed: atom | deprotonation enthalpy (kcal/mol)
C=C[C-](N)C(=O)OCC#N: C | 343.0
C=CC(N)C(=O)O[CH-]C#N: C | 360.9
C=CC([NH-])C(=O)OCC#N: N | 374.7

### O=CCOC(F)(F)F

O=C[CH-]OC(F)(F)F: C | 350.9

### OCCOB(O)c1ccnnn1

[O-]B(OCCO)c1ccnnn1: O | 338.4

### CCOC(=O)c1cccc(S)c1

CCOC(=O)c1cccc([S-])c1: S | 335.2

### CC(=O)CSCC1CC1

CC(=O)[CH-]SCC1CC1: C | 355.9
[CH2-]C(=O)CSCC1CC1: C | 361.0

### CP(COCC1CNCNC1)c1cnsc1

CP(COCC1C[N-]CNC1)c1cnsc1: N | 371.3